## Isomers, computed (gas phase, 298.15 K, from a machine-learned potential, ±1.1 kJ/mol)

### C13H20ClN3O4S3

isomer,enthalpy above the lowest of these (kJ/mol)
CO[C@@]1(Cl)CSC[C@H](C(=O)[C@H](n2ccc(NN)c2)S(C)(=O)=O)SC1,7.7
CO[C@@]1(Cl)CSC[C@H](C(=O)[C@@H](n2ccc(NN)c2)S(C)(=O)=O)SC1,3.3
CO[C@@]1(Cl)CSC[C@@H](C(=O)[C@H](n2ccc(NN)c2)S(C)(=O)=O)SC1,0.0
CO[C@@]1(Cl)CSC[C@@H](C(=O)[C@@H](n2ccc(NN)c2)S(C)(=O)=O)SC1,7.8

### C8H14O2

isomer,enthalpy above the lowest of these (kJ/mol)
C=CC[C@@H](O)/C=C/CCO,0.0
C=CC[C@@H](O)/C=C\CCO,6.8

### C9H14N4O3S

isomer,enthalpy above the lowest of these (kJ/mol)
CC(=O)N[C@@H]1C[C@@H]1CS(=O)(=O)Nc1c[nH]cn1,14.8
CC(=O)N[C@@H]1C[C@H]1CS(=O)(=O)Nc1c[nH]cn1,0.0